Computed positions (Å), relaxed molecules. Atoms in the order of the SMILES, hydrogens last

atom x y z
C1 -0.085 -4.067 -0.380
C2 -0.549 -2.620 -0.540
C3 -0.695 -1.936 0.784
C4 -0.032 -0.863 1.226
C5 1.004 -0.073 0.481
C6 0.527 1.321 0.141
C7 1.277 2.441 0.489
C8 0.842 3.722 0.163
C9 -0.355 3.897 -0.520
C10 -1.113 2.784 -0.872
C11 -0.676 1.507 -0.541
H12 0.903 -4.106 0.078
H13 -0.770 -4.624 0.259
H14 -0.037 -4.573 -1.343
H15 0.144 -2.080 -1.183
H16 -1.516 -2.613 -1.048
H17 -1.423 -2.383 1.456
H18 -0.272 -0.489 2.215
H19 1.906 0.007 1.092
H20 1.292 -0.589 -0.436
H21 2.212 2.311 1.021
H22 1.435 4.581 0.444
H23 -0.697 4.889 -0.774
H24 -2.047 2.910 -1.402
H25 -1.275 0.645 -0.804

SMILES: CC/C=C\Cc1ccccc1

---

atom x y z
C1 -2.397 0.138 -3.252
C2 -1.189 0.402 -2.758
C3 -0.338 -0.604 -2.046
C4 -0.114 -0.251 -0.580
C5 0.740 0.977 -0.378
O6 1.332 1.521 -1.282
C7 0.817 1.542 1.037
C8 0.951 0.524 2.076
C9 1.075 -0.334 2.914
C10 1.227 -1.367 3.934
H11 -2.831 -0.852 -3.175
H12 -2.980 0.898 -3.751
H13 -0.775 1.399 -2.855
H14 -0.812 -1.585 -2.105
H15 0.634 -0.673 -2.538
H16 0.385 -1.068 -0.052
H17 -1.062 -0.101 -0.058
H18 1.645 2.248 1.065
H19 -0.105 2.110 1.198
H20 2.262 -1.434 4.262
H21 0.608 -1.147 4.801
H22 0.931 -2.340 3.544

SMILES: C=CCCC(=O)CC#CC